# Enthalpies of homolysis (computed, isolated molecules, 298.15 K, ±0.02 eV)

## COS(=O)(=O)c1cccc(C2CO2)c1

bond,radicals formed,enthalpy of homolysis (eV)
C-O,methyl radical ([CH3]) + [O]S(=O)(=O)c1cccc(C2CO2)c1,3.771
O-S,methoxy radical (C[O]) + O=[S](=O)c1cccc(C2CO2)c1,3.490
C-S,CO[S](=O)=O + [c]1cccc(C2CO2)c1,3.851
C-C,COS(=O)(=O)c1c[c]ccc1 + [CH]1CO1,4.787
C-H,[CH2]OS(=O)(=O)c1cccc(C2CO2)c1 + hydrogen atom ([H]),4.361
C-H,COS(=O)(=O)c1[c]ccc(C2CO2)c1 + hydrogen atom ([H]),4.996
C-H,COS(=O)(=O)c1c[c]cc(C2CO2)c1 + hydrogen atom ([H]),4.915
C-H,COS(=O)(=O)c1cc[c]c(C2CO2)c1 + hydrogen atom ([H]),4.938
C-H,COS(=O)(=O)c1cccc([C]2CO2)c1 + hydrogen atom ([H]),4.199
C-H,COS(=O)(=O)c1cccc(C2[CH]O2)c1 + hydrogen atom ([H]),4.509
C-H,COS(=O)(=O)c1[c]c(C2CO2)ccc1 + hydrogen atom ([H]),4.986

## O=c1ccoc(CF)c1

bond,radicals formed,enthalpy of homolysis (eV)
C-C,O=c1c[c]occ1 + [CH2]F,4.526
C-F,[CH2]c1cc(=O)cco1 + fluorine atom ([F]),4.224
C-H,O=c1[c]coc(CF)c1 + hydrogen atom ([H]),5.055
C-H,O=c1c[c]oc(CF)c1 + hydrogen atom ([H]),4.901
C-H,O=c1ccoc([CH]F)c1 + hydrogen atom ([H]),3.853
C-H,O=c1[c]c(CF)occ1 + hydrogen atom ([H]),5.058

## O=[N+]([O-])CNCCl

bond,radicals formed,enthalpy of homolysis (eV)
C-N,[CH2][N+](=O)[O-] + [NH]CCl,3.798
C-N,[NH]C[N+](=O)[O-] + [CH2]Cl,3.701
C-Cl,[CH2]NC[N+](=O)[O-] + chlorine atom ([Cl]),3.466
C-H,O=[N+]([O-])[CH]NCCl + hydrogen atom ([H]),3.729
N-H,O=[N+]([O-])C[N]CCl + hydrogen atom ([H]),4.487
C-H,O=[N+]([O-])CN[CH]Cl + hydrogen atom ([H]),4.143
C-N,O=[N+][O-] + [CH2]NCCl,2.420

## CO[SiH2]CCl

bond,radicals formed,enthalpy of homolysis (eV)
C-O,methyl radical ([CH3]) + [O][SiH2]CCl,4.088
O-Si,methoxy radical (C[O]) + [SiH2]CCl,4.985
C-Si,CO[SiH2] + [CH2]Cl,3.757
C-Cl,[CH2][SiH2]OC + chlorine atom ([Cl]),3.495
C-H,[CH2]O[SiH2]CCl + hydrogen atom ([H]),4.197
Si-H,CO[SiH]CCl + hydrogen atom ([H]),4.060
C-H,CO[SiH2][CH]Cl + hydrogen atom ([H]),4.092

## CSCNS(=O)(=O)c1cccc(C(=O)O)c1

bond,radicals formed,enthalpy of homolysis (eV)
C-S,methyl radical ([CH3]) + O=C(O)c1cccc(S(=O)(=O)NC[S])c1,3.285
C-S,C[S] + [CH2]NS(=O)(=O)c1cccc(C(=O)O)c1,2.989
C-N,[CH2]SC + [NH]S(=O)(=O)c1cccc(C(=O)O)c1,3.581
N-S,CSC[NH] + O=C(O)c1cccc([S](=O)=O)c1,3.225
C-S,CSCN[S](=O)=O + O=C(O)c1c[c]ccc1,3.676
C-C,CSCNS(=O)(=O)c1c[c]ccc1 + O=[C]O,4.613
C-O,CSCNS(=O)(=O)c1cccc([C]=O)c1 + hydroxyl radical ([OH]),4.782
C-H,[CH2]SCNS(=O)(=O)c1cccc(C(=O)O)c1 + hydrogen atom ([H]),4.149
C-H,CS[CH]NS(=O)(=O)c1cccc(C(=O)O)c1 + hydrogen atom ([H]),4.015
N-H,CSC[N]S(=O)(=O)c1cccc(C(=O)O)c1 + hydrogen atom ([H]),4.471
C-H,CSCNS(=O)(=O)c1[c]ccc(C(=O)O)c1 + hydrogen atom ([H]),4.969
C-H,CSCNS(=O)(=O)c1c[c]cc(C(=O)O)c1 + hydrogen atom ([H]),4.927
C-H,CSCNS(=O)(=O)c1cc[c]c(C(=O)O)c1 + hydrogen atom ([H]),4.964
O-H,CSCNS(=O)(=O)c1cccc(C([O])=O)c1 + hydrogen atom ([H]),4.790
C-H,CSCNS(=O)(=O)c1[c]c(C(=O)O)ccc1 + hydrogen atom ([H]),4.991

## Cc1cc(Cc2ccccc2)nc(S)n1

bond,radicals formed,enthalpy of homolysis (eV)
C-C,methyl radical ([CH3]) + Sc1n[c]cc(Cc2ccccc2)n1,4.360
C-C,Cc1c[c]nc(S)n1 + benzyl radical ([CH2]c1ccccc1),3.817
C-C,[CH2]c1cc(C)nc(S)n1 + phenyl radical ([c]1ccccc1),4.041
C-S,Cc1cc(Cc2ccccc2)n[c]n1 + sulfanyl radical ([SH]),3.775
C-H,[CH2]c1cc(Cc2ccccc2)nc(S)n1 + hydrogen atom ([H]),4.012
C-H,Cc1[c]c(Cc2ccccc2)nc(S)n1 + hydrogen atom ([H]),4.974
C-H,Cc1cc([CH]c2ccccc2)nc(S)n1 + hydrogen atom ([H]),3.570
C-H,Cc1cc(Cc2[c]cccc2)nc(S)n1 + hydrogen atom ([H]),4.891
C-H,Cc1cc(Cc2c[c]ccc2)nc(S)n1 + hydrogen atom ([H]),4.882
C-H,Cc1cc(Cc2cc[c]cc2)nc(S)n1 + hydrogen atom ([H]),4.896
S-H,Cc1cc(Cc2ccccc2)nc([S])n1 + hydrogen atom ([H]),3.876